# Computed enthalpies of isomers (isolated molecules, 298.15 K)

## C7H5ClN2O5 (±3 kJ/mol)

isomer	enthalpy above the lowest of these (kJ/mol)
O=Cc1c(OCC(=O)O)nnc(O)c1Cl	0
O=[N+]([O-])c1ccc([N+](=O)[O-])c(CO)c1Cl	466

## C9H12S (±0.8 kJ/mol)

isomer	enthalpy above the lowest of these (kJ/mol)
C=CC[C@@H]1C=C[C@H](S)C=C1	0
C=CC[C@@H]1C=C[C@@H](S)C=C1	1